## Enthalpies of homolysis (calculated, isolated molecules, 298.15 K, ±2 kJ/mol)

### COC=CC(F)(F)F

| bond | radicals formed | enthalpy of homolysis (kJ/mol) |
| --- | --- | --- |
| C-F | COC=C[C](F)F + fluorine atom, [F] | 500 |
| C-H | COC=[C]C(F)(F)F + hydrogen atom, [H] | 483 |
| C-C | [CH]=COC + F[C](F)F | 467 |
| C-H | CO[C]=CC(F)(F)F + hydrogen atom, [H] | 466 |
| C-O | methoxy radical, C[O] + [CH]=CC(F)(F)F | 434 |
| C-H | [CH2]OC=CC(F)(F)F + hydrogen atom, [H] | 416 |
| C-O | methyl radical, [CH3] + [O]C=CC(F)(F)F | 288 |

### NCC(C=O)CC1CO1

| bond | radicals formed | enthalpy of homolysis (kJ/mol) |
| --- | --- | --- |
| C-H | NCC(C=O)CC1[CH]O1 + hydrogen atom, [H] | 436 |
| C-H | NCC(C=O)C[C]1CO1 + hydrogen atom, [H] | 431 |
| N-H | [NH]CC(C=O)CC1CO1 + hydrogen atom, [H] | 423 |
| C-H | NCC([CH]C1CO1)C=O + hydrogen atom, [H] | 416 |
| C-C | [CH2]C(C=O)CN + [CH]1CO1 | 405 |
| C-H | N[CH]C(C=O)CC1CO1 + hydrogen atom, [H] | 386 |
| C-H | NCC([C]=O)CC1CO1 + hydrogen atom, [H] | 375 |
| C-H | NC[C](C=O)CC1CO1 + hydrogen atom, [H] | 370 |
| C-N | amino radical, [NH2] + [CH2]C(C=O)CC1CO1 | 364 |
| C-C | NC[CH]CC1CO1 + formyl radical, [CH]=O | 353 |
| C-C | NC[CH]C=O + [CH2]C1CO1 | 333 |
| C-C | [CH2]N + O=C[CH]CC1CO1 | 310 |